Bond strengths (computed, gas phase, 298.15 K, ±0.02 eV):

**CC(CC(=O)O)CN(C)C**

bond: radicals formed | bond dissociation enthalpy (eV)
- C-N: C[N]CC(C)CC(=O)O + methyl radical, [CH3] | 3.387
- C-N: [CH2]C(C)CC(=O)O + C[N]C | 3.507
- C-C: C[CH]CC(=O)O + [CH2]N(C)C | 3.520
- C-C: C[CH]CN(C)C + [CH2]C(=O)O | 3.720
- C-C: methyl radical, [CH3] + CN(C)C[CH]CC(=O)O | 3.779
- C-H: [CH2]N(C)CC(C)CC(=O)O + hydrogen atom, [H] | 4.009
- C-H: CC([CH]N(C)C)CC(=O)O + hydrogen atom, [H] | 4.040
- C-C: [CH2]C(C)CN(C)C + O=[C]O | 4.094
- C-H: CC([CH]C(=O)O)CN(C)C + hydrogen atom, [H] | 4.116
- C-H: C[C](CC(=O)O)CN(C)C + hydrogen atom, [H] | 4.125
- C-H: [CH2]C(CC(=O)O)CN(C)C + hydrogen atom, [H] | 4.426
- O-H: CC(CC([O])=O)CN(C)C + hydrogen atom, [H] | 4.731
- C-O: CC(C[C]=O)CN(C)C + hydroxyl radical, [OH] | 4.758

**CC(CC(=O)O)CS(C)(=O)=O**

- C-S: CC(CC(=O)O)C[S](=O)=O + methyl radical, [CH3] | 3.120
- C-S: [CH2]C(C)CC(=O)O + C[S](=O)=O | 3.168
- C-C: C[CH]CS(C)(=O)=O + [CH2]C(=O)O | 3.621
- C-C: methyl radical, [CH3] + CS(=O)(=O)C[CH]CC(=O)O | 3.750
- C-C: C[CH]CC(=O)O + [CH2]S(C)(=O)=O | 3.993
- C-H: CC([CH]C(=O)O)CS(C)(=O)=O + hydrogen atom, [H] | 4.091
- C-C: [CH2]C(C)CS(C)(=O)=O + O=[C]O | 4.101
- C-H: C[C](CC(=O)O)CS(C)(=O)=O + hydrogen atom, [H] | 4.151
- C-H: CC([CH]S(C)(=O)=O)CC(=O)O + hydrogen atom, [H] | 4.362
- C-H: [CH2]C(CC(=O)O)CS(C)(=O)=O + hydrogen atom, [H] | 4.437
- C-H: [CH2]S(=O)(=O)CC(C)CC(=O)O + hydrogen atom, [H] | 4.494
- C-O: CC(C[C]=O)CS(C)(=O)=O + hydroxyl radical, [OH] | 4.773
- O-H: CC(CC([O])=O)CS(C)(=O)=O + hydrogen atom, [H] | 4.811

**CC(CC(=O)O)C[N+](=O)[O-]**

- C-N: [CH2]C(C)CC(=O)O + O=[N+][O-] | 2.723
- C-C: C[CH]C[N+](=O)[O-] + [CH2]C(=O)O | 3.693
- C-C: C[CH]CC(=O)O + [CH2][N+](=O)[O-] | 3.902
- C-C: methyl radical, [CH3] + O=C(O)C[CH]C[N+](=O)[O-] | 3.903
- C-C: [CH2]C(C)C[N+](=O)[O-] + O=[C]O | 4.055
- C-H: CC([CH]C(=O)O)C[N+](=O)[O-] + hydrogen atom, [H] | 4.128
- C-H: CC([CH][N+](=O)[O-])CC(=O)O + hydrogen atom, [H] | 4.216
- C-H: C[C](CC(=O)O)C[N+](=O)[O-] + hydrogen atom, [H] | 4.232
- C-H: [CH2]C(CC(=O)O)C[N+](=O)[O-] + hydrogen atom, [H] | 4.439
- C-O: CC(C[C]=O)C[N+](=O)[O-] + hydroxyl radical, [OH] | 4.781
- O-H: CC(CC([O])=O)C[N+](=O)[O-] + hydrogen atom, [H] | 4.815

**CC(CC(C)(C)C)CC(F)(F)F**

- C-C: [CH2]C(C)CC(F)(F)F + tert-butyl radical, C[C](C)C | 3.660
- C-C: C[C](C)CC(C)CC(F)(F)F + methyl radical, [CH3] | 3.676
- C-C: C[CH]CC(F)(F)F + [CH2]C(C)(C)C | 3.694
- C-C: methyl radical, [CH3] + CC(C)(C)C[CH]CC(F)(F)F | 3.701
- C-C: C[CH]CC(C)(C)C + [CH2]C(F)(F)F | 3.835
- C-H: C[C](CC(C)(C)C)CC(F)(F)F + hydrogen atom, [H] | 4.109
- C-H: CC([CH]C(C)(C)C)CC(F)(F)F + hydrogen atom, [H] | 4.222
- C-H: CC([CH]C(F)(F)F)CC(C)(C)C + hydrogen atom, [H] | 4.330
- C-C: [CH2]C(C)CC(C)(C)C + F[C](F)F | 4.364
- C-H: [CH2]C(CC(C)(C)C)CC(F)(F)F + hydrogen atom, [H] | 4.405
- C-H: [CH2]C(C)(C)CC(C)CC(F)(F)F + hydrogen atom, [H] | 4.420
- C-F: CC(C[C](F)F)CC(C)(C)C + fluorine atom, [F] | 5.487